## Calculated conformers (isolated molecules, atoms numbered as in the SMILES, hydrogens last, from a machine-learned potential, ±0.4 kJ/mol)

### CO[C@H](C[C@H]1CO1)N=O

conformer	shape	energy above the lowest (kJ/mol)
1	C1-O2-C3-C4 -163°; O2-C3-C4-C5 65°; C3-C4-C5-C6 91°; O2-C3-N8-O9 3°	0.0
2	C1-O2-C3-C4 -163°; O2-C3-C4-C5 170°; C3-C4-C5-C6 -141°; O2-C3-N8-O9 -1°	0.1
3	C1-O2-C3-C4 -174°; O2-C3-C4-C5 63°; C3-C4-C5-C6 93°; O2-C3-N8-O9 -161°	0.3
4	C1-O2-C3-C4 -176°; O2-C3-C4-C5 173°; C3-C4-C5-C6 96°; O2-C3-N8-O9 -150°	2.1
5	C1-O2-C3-C4 -172°; O2-C3-C4-C5 -57°; C3-C4-C5-C6 92°; O2-C3-N8-O9 -163°	2.9

18
CO[C@H](C[C@H]1CO1)N=O conformer 1, 0.0 kJ/mol
C 1.30 2.18 -0.36
O 1.01 0.83 -0.68
C -0.32 0.50 -0.60
C -0.48 -1.00 -0.56
C 0.12 -1.57 0.69
C -0.69 -1.75 1.90
O -0.34 -2.87 1.07
N -1.16 0.97 -1.77
O -0.53 1.52 -2.63
H 2.38 2.28 -0.38
H 0.94 2.42 0.64
H 0.86 2.87 -1.08
H -0.81 0.97 0.26
H -1.54 -1.26 -0.60
H 0.01 -1.42 -1.44
H 1.19 -1.44 0.81
H -0.21 -1.75 2.87
H -1.73 -1.47 1.87

18
CO[C@H](C[C@H]1CO1)N=O conformer 2, 0.1 kJ/mol
C 0.25 2.07 -2.08
O -0.38 1.58 -0.90
C 0.31 0.56 -0.28
C -0.62 -0.16 0.68
C -0.01 -1.42 1.22
C -0.81 -2.62 1.41
O 0.07 -2.51 0.29
N 1.49 1.01 0.54
O 1.67 2.20 0.53
H -0.45 2.77 -2.53
H 0.44 1.25 -2.78
H 1.18 2.58 -1.85
H 0.75 -0.15 -1.00
H -0.88 0.51 1.49
H -1.52 -0.41 0.13
H 0.89 -1.31 1.83
H -0.52 -3.36 2.15
H -1.87 -2.59 1.16

18
CO[C@H](C[C@H]1CO1)N=O conformer 3, 0.3 kJ/mol
C -1.02 2.46 0.22
O -1.11 1.06 -0.02
C -0.20 0.33 0.73
C -0.26 -1.12 0.30
C 0.15 -1.28 -1.14
C 1.53 -1.59 -1.49
O 0.53 -2.60 -1.52
N -0.60 0.39 2.18
O 0.32 0.10 2.91
H -1.26 2.69 1.26
H -0.02 2.82 -0.01
H -1.74 2.94 -0.43
H 0.82 0.74 0.66
H 0.41 -1.70 0.93
H -1.27 -1.49 0.44
H -0.47 -0.76 -1.86
H 1.92 -1.30 -2.46
H 2.27 -1.70 -0.70

18
CO[C@H](C[C@H]1CO1)N=O conformer 4, 2.1 kJ/mol
C -2.41 -0.70 -1.66
O -1.00 -0.60 -1.58
C -0.57 -0.01 -0.41
C 0.94 0.14 -0.48
C 1.51 0.93 0.67
C 2.07 0.27 1.85
O 2.93 0.81 0.84
N -0.86 -0.94 0.74
O -1.07 -0.34 1.77
H -2.64 -1.13 -2.63
H -2.87 0.28 -1.58
H -2.80 -1.35 -0.88
H -1.08 0.94 -0.20
H 1.40 -0.85 -0.51
H 1.16 0.64 -1.42
H 1.14 1.94 0.79
H 2.08 0.79 2.79
H 2.05 -0.81 1.90

### CO[C@H](C[C@@H]1CO1)N=O

conformer	shape	energy above the lowest (kJ/mol)
1	C1-O2-C3-C4 -161°; O2-C3-C4-C5 65°; C3-C4-C5-C6 139°; O2-C3-N8-O9 1°	0.0
2	C1-O2-C3-C4 -172°; O2-C3-C4-C5 62°; C3-C4-C5-C6 141°; O2-C3-N8-O9 -165°	1.4
3	C1-O2-C3-C4 -163°; O2-C3-C4-C5 -57°; C3-C4-C5-C6 -94°; O2-C3-N8-O9 2°	4.7
4	C1-O2-C3-C4 -164°; O2-C3-C4-C5 68°; C3-C4-C5-C6 -93°; O2-C3-N8-O9 3°	5.0
5	C1-O2-C3-C4 -172°; O2-C3-C4-C5 -58°; C3-C4-C5-C6 -98°; O2-C3-N8-O9 -167°	6.2

18
CO[C@H](C[C@@H]1CO1)N=O conformer 1, 0.0 kJ/mol
C 0.89 -2.11 1.32
O -0.00 -1.03 1.12
C -0.33 -0.82 -0.21
C -0.89 0.58 -0.38
C 0.17 1.60 -0.09
C 0.30 2.81 -0.90
O 1.20 1.70 -1.08
N -1.38 -1.76 -0.76
O -1.79 -2.55 0.05
H 1.12 -2.12 2.38
H 1.81 -1.96 0.75
H 0.44 -3.06 1.04
H 0.53 -0.97 -0.88
H -1.73 0.70 0.31
H -1.25 0.70 -1.40
H 0.54 1.63 0.93
H 0.75 3.70 -0.48
H -0.39 2.96 -1.72

18
CO[C@H](C[C@@H]1CO1)N=O conformer 2, 1.4 kJ/mol
C -0.49 2.62 0.64
O 0.30 1.51 0.25
C -0.40 0.60 -0.53
C 0.46 -0.64 -0.72
C 0.74 -1.29 0.60
C 0.76 -2.75 0.73
O -0.36 -1.98 1.19
N -0.65 1.20 -1.88
O -1.48 0.59 -2.50
H -0.83 3.19 -0.23
H 0.13 3.26 1.26
H -1.36 2.29 1.21
H -1.37 0.35 -0.09
H -0.08 -1.33 -1.37
H 1.39 -0.35 -1.21
H 1.32 -0.70 1.30
H 0.57 -3.36 -0.14
H 1.35 -3.21 1.51

18
CO[C@H](C[C@@H]1CO1)N=O conformer 3, 4.7 kJ/mol
C 2.71 -0.34 -0.16
O 1.35 -0.19 -0.52
C 0.47 -0.68 0.42
C -0.90 -0.87 -0.21
C -1.43 0.40 -0.82
C -2.32 1.28 -0.06
O -2.84 0.41 -1.07
N 0.26 0.20 1.63
O 0.87 1.23 1.59
H 3.29 -0.01 -1.02
H 2.94 -1.38 0.05
H 2.97 0.28 0.70
H 0.82 -1.63 0.86
H -0.82 -1.64 -0.98
H -1.60 -1.23 0.54
H -0.83 0.83 -1.61
H -2.58 1.01 0.96
H -2.35 2.33 -0.30

18
CO[C@H](C[C@@H]1CO1)N=O conformer 4, 5.0 kJ/mol
C 2.39 -0.32 -0.28
O 1.12 -0.18 0.34
C 0.13 -0.96 -0.23
C -1.23 -0.46 0.23
C -1.54 0.89 -0.34
C -1.23 2.11 0.40
O -2.58 1.61 0.33
N 0.18 -2.42 0.15
O 1.05 -2.68 0.95
H 3.05 0.40 0.20
H 2.32 -0.09 -1.35
H 2.79 -1.32 -0.14
H 0.20 -0.98 -1.32
H -1.23 -0.42 1.32
H -1.99 -1.18 -0.08
H -1.59 0.95 -1.42
H -1.06 3.03 -0.14
H -0.77 2.02 1.37

### [C-]#[N+]CS(C)(=O)=O

conformer	shape	energy above the lowest (kJ/mol)
1	N2-C3-S4-C5 58°	0.0
2	N2-C3-S4-C5 -179°	13.2

12
[C-]#[N+]CS(C)(=O)=O conformer 1, 0.0 kJ/mol
C 0.06 1.45 2.41
N -0.21 0.48 1.80
C -0.49 -0.65 1.02
S -0.60 -0.25 -0.73
C 0.97 0.45 -1.09
O -0.72 -1.52 -1.39
O -1.60 0.75 -0.89
H 0.28 -1.41 1.14
H -1.47 -1.07 1.27
H 0.94 0.69 -2.15
H 1.10 1.36 -0.51
H 1.75 -0.28 -0.89

12
[C-]#[N+]CS(C)(=O)=O conformer 2, 13.2 kJ/mol
C -0.11 2.70 2.03
N 0.18 1.95 1.18
C 0.51 1.01 0.18
S -0.60 -0.41 0.31
C 0.01 -1.42 -1.00
O -0.32 -1.07 1.55
O -1.91 0.03 -0.02
H 0.37 1.45 -0.80
H 1.53 0.66 0.31
H -0.62 -2.31 -1.00
H -0.10 -0.89 -1.95
H 1.04 -1.69 -0.80